Relaxed molecules, calculated positions (Å). Atoms in the order of the SMILES, hydrogens last

COS(=O)(=O)c1cccc(C2CC2)c1

atom,x (Å),y (Å),z (Å)
C1,-0.341,3.727,0.972
O2,-0.673,3.196,-0.323
S3,0.500,2.494,-1.119
O4,1.690,3.259,-0.953
O5,-0.047,2.235,-2.401
C6,0.692,0.977,-0.253
C7,1.778,0.802,0.593
C8,1.901,-0.406,1.276
C9,0.954,-1.404,1.101
C10,-0.138,-1.228,0.244
C11,-1.139,-2.319,0.077
C12,-0.749,-3.577,-0.652
C13,-1.728,-2.617,-1.269
C14,-0.263,-0.021,-0.434
H15,0.468,4.446,0.882
H16,-1.246,4.209,1.323
H17,-0.060,2.921,1.647
H18,2.511,1.588,0.695
H19,2.743,-0.567,1.934
H20,1.061,-2.346,1.623
H21,-1.798,-2.456,0.925
H22,0.243,-3.610,-1.075
H23,-1.122,-4.518,-0.276
H24,-1.382,-2.029,-2.106
H25,-2.767,-2.905,-1.315
H26,-1.089,0.146,-1.113

Bonds of each atom but hydrogen, with their lengths:
C1: O2 1.438, H15 1.086, H16 1.084, H17 1.088
O2: C1 1.438, S3 1.582
S3: O2 1.582, O4 1.424, O5 1.418, C6 1.757
O4: S3 1.424
O5: S3 1.418
C6: S3 1.757, C7 1.388, C14 1.393
C7: C6 1.388, C8 1.393, H18 1.080
C8: C7 1.393, C9 1.387, H19 1.081
C9: C8 1.387, C10 1.399, H20 1.082
C10: C9 1.399, C11 1.490, C14 1.390
C11: C10 1.490, C12 1.505, C13 1.499, H21 1.083
C12: C11 1.505, C13 1.504, H22 1.079, H23 1.080
C13: C11 1.499, C12 1.504, H24 1.080, H25 1.079
C14: C6 1.393, C10 1.390, H26 1.082

Angles: C1–O2–S3 116°, O2–S3–O4 109°, O2–S3–O5 104°, O2–S3–C6 102°, O4–S3–O5 122°, O4–S3–C6 108°, O5–S3–C6 109°, S3–C6–C7 120°, S3–C6–C14 119°, C7–C6–C14 122°, C6–C7–C8 119°, C7–C8–C9 120°, C8–C9–C10 121°, C9–C10–C11 120°, C9–C10–C14 119°, C11–C10–C14 121°, C10–C11–C12 119°, C10–C11–C13 121°, C12–C11–C13 60°, C11–C12–C13 60°, C11–C13–C12 60°, C6–C14–C10 120°

C=CCCOCSC

atom,x (Å),y (Å),z (Å)
C1,-2.206,1.084,1.095
C2,-1.646,1.123,-0.112
C3,-0.423,1.914,-0.457
C4,0.724,1.028,-0.904
O5,1.170,0.287,0.220
C6,2.017,-0.775,-0.112
S7,1.183,-2.180,-0.890
C8,0.088,-2.596,0.479
H9,-1.788,1.645,1.922
H10,-3.089,0.493,1.288
H11,-2.081,0.539,-0.917
H12,-0.648,2.606,-1.272
H13,-0.104,2.506,0.402
H14,0.391,0.343,-1.691
H15,1.552,1.629,-1.294
H16,2.468,-1.109,0.820
H17,2.804,-0.469,-0.808
H18,-0.529,-3.432,0.158
H19,-0.546,-1.746,0.722
H20,0.665,-2.892,1.352

Bonds of each atom but hydrogen, with their lengths:
C1: C2 1.331, H9 1.083, H10 1.080
C2: C1 1.331, C3 1.497, H11 1.085
C3: C2 1.497, C4 1.517, H12 1.093, H13 1.091
C4: C3 1.517, O5 1.418, H14 1.095, H15 1.095
O5: C4 1.418, C6 1.398
C6: O5 1.398, S7 1.810, H16 1.088, H17 1.094
S7: C6 1.810, C8 1.802
C8: S7 1.802, H18 1.087, H19 1.088, H20 1.088

Angles: C1–C2–C3 125°, C2–C3–C4 112°, C3–C4–O5 108°, C4–O5–C6 114°, O5–C6–S7 114°, C6–S7–C8 98°

CC(=O)/C=C(/C)[SiH3]

atom,x (Å),y (Å),z (Å)
C1,-0.438,2.096,1.920
C2,-0.319,0.756,1.254
O3,-0.543,-0.283,1.855
C4,0.086,0.725,-0.164
C5,0.209,-0.444,-0.815
C6,0.624,-0.474,-2.257
Si7,-0.127,-2.098,0.038
H8,-1.147,2.719,1.373
H9,0.525,2.606,1.892
H10,-0.763,1.976,2.948
H11,0.278,1.672,-0.660
H12,-0.131,-0.981,-2.860
H13,1.545,-1.047,-2.377
H14,0.778,0.528,-2.656
H15,0.123,-3.083,-1.047
H16,-1.530,-2.267,0.445
H17,0.830,-2.401,1.113

Bonds of each atom but hydrogen, with their lengths:
C1: C2 1.501, H8 1.091, H9 1.090, H10 1.085
C2: C1 1.501, O3 1.221, C4 1.475
O3: C2 1.221
C4: C2 1.475, C5 1.344, H11 1.086
C5: C4 1.344, C6 1.501, Si7 1.891
C6: C5 1.501, H12 1.091, H13 1.091, H14 1.089
Si7: C5 1.891, H15 1.487, H16 1.471, H17 1.471

Angles: C1–C2–O3 122°, C1–C2–C4 118°, O3–C2–C4 120°, C2–C4–C5 121°, C4–C5–C6 121°, C4–C5–Si7 122°, C6–C5–Si7 118°

CCOC(=O)/C=C/CN

atom,x (Å),y (Å),z (Å)
C1,-3.374,0.105,-1.744
C2,-2.164,-0.777,-1.578
O3,-1.248,-0.079,-0.715
C4,-0.106,-0.737,-0.452
O5,0.150,-1.831,-0.891
C6,0.764,0.064,0.435
C7,1.948,-0.409,0.824
C8,2.916,0.299,1.723
N9,2.545,1.611,2.221
H10,-4.100,-0.385,-2.390
H11,-3.099,1.057,-2.193
H12,-3.843,0.299,-0.782
H13,-2.411,-1.734,-1.124
H14,-1.667,-0.976,-2.525
H15,0.393,1.030,0.745
H16,2.241,-1.390,0.464
H17,3.120,-0.347,2.580
H18,3.869,0.389,1.197
H19,2.384,2.252,1.455
H20,1.683,1.560,2.749

Bonds of each atom but hydrogen, with their lengths:
C1: C2 1.507, H10 1.088, H11 1.088, H12 1.088
C2: C1 1.507, O3 1.439, H13 1.088, H14 1.088
O3: C2 1.439, C4 1.344
C4: O3 1.344, O5 1.206, C6 1.478
O5: C4 1.206
C6: C4 1.478, C7 1.333, H15 1.080
C7: C6 1.333, C8 1.499, H16 1.085
C8: C7 1.499, N9 1.452, H17 1.092, H18 1.092
N9: C8 1.452, H19 1.012, H20 1.012

Angles: C1–C2–O3 107°, C2–O3–C4 115°, O3–C4–O5 124°, O3–C4–C6 111°, O5–C4–C6 126°, C4–C6–C7 120°, C6–C7–C8 126°, C7–C8–N9 118°

CC/N=C(\CC(C)C)OC

atom,x (Å),y (Å),z (Å)
C1,-0.640,1.231,-2.886
C2,-1.213,0.308,-1.823
N3,-1.273,0.982,-0.537
C4,-0.312,0.865,0.281
C5,0.969,0.086,0.178
C6,0.993,-1.142,1.096
C7,2.379,-1.773,1.072
C8,-0.069,-2.157,0.694
O9,-0.358,1.501,1.476
C10,-1.537,2.259,1.725
H11,-0.691,0.769,-3.872
H12,0.402,1.467,-2.669
H13,-1.197,2.166,-2.911
H14,-0.642,-0.623,-1.787
H15,-2.235,0.039,-2.091
H16,1.780,0.758,0.460
H17,1.142,-0.223,-0.853
H18,0.782,-0.798,2.110
H19,2.421,-2.652,1.714
H20,3.141,-1.070,1.410
H21,2.637,-2.087,0.058
H22,-0.087,-2.993,1.392
H23,-1.064,-1.711,0.672
H24,0.143,-2.557,-0.299
H25,-1.400,2.691,2.712
H26,-2.417,1.620,1.701
H27,-1.657,3.039,0.976

Bonds of each atom but hydrogen, with their lengths:
C1: C2 1.520, H11 1.090, H12 1.090, H13 1.089
C2: C1 1.520, N3 1.453, H14 1.093, H15 1.090
N3: C2 1.453, C4 1.267
C4: N3 1.267, C5 1.503, O9 1.354
C5: C4 1.503, C6 1.533, H16 1.090, H17 1.090
C6: C5 1.533, C7 1.523, C8 1.523, H18 1.091
C7: C6 1.523, H19 1.089, H20 1.090, H21 1.092
C8: C6 1.523, H22 1.089, H23 1.091, H24 1.091
O9: C4 1.354, C10 1.424
C10: O9 1.424, H25 1.086, H26 1.088, H27 1.088

Angles: C1–C2–N3 111°, C2–N3–C4 120°, N3–C4–C5 131°, N3–C4–O9 120°, C5–C4–O9 109°, C4–C5–C6 113°, C5–C6–C7 110°, C5–C6–C8 111°, C7–C6–C8 111°, C4–O9–C10 116°

C=NOC(=O)C[Si](C)(C)C

atom,x (Å),y (Å),z (Å)
C1,-2.262,0.137,-3.574
N2,-2.260,-0.446,-2.445
O3,-1.660,0.407,-1.494
C4,-1.729,-0.101,-0.213
O5,-2.316,-1.099,0.083
C6,-0.918,0.757,0.694
Si7,0.813,0.012,0.930
C8,1.582,-0.235,-0.750
C9,1.810,1.223,1.941
C10,0.637,-1.613,1.818
H11,-2.685,-0.425,-4.394
H12,-1.869,1.137,-3.723
H13,-1.412,0.791,1.664
H14,-0.826,1.765,0.293
H15,0.999,-0.935,-1.349
H16,2.593,-0.636,-0.657
H17,1.641,0.705,-1.300
H18,1.920,2.177,1.426
H19,1.338,1.413,2.906
H20,2.810,0.830,2.133
H21,1.602,-2.115,1.910
H22,-0.043,-2.274,1.279
H23,0.235,-1.473,2.822

Bonds of each atom but hydrogen, with their lengths:
C1: N2 1.271, H11 1.080, H12 1.085
N2: C1 1.271, O3 1.411
O3: N2 1.411, C4 1.380
C4: O3 1.380, O5 1.195, C6 1.489
O5: C4 1.195
C6: C4 1.489, Si7 1.899, H13 1.089, H14 1.089
Si7: C6 1.899, C8 1.864, C9 1.866, C10 1.860
C8: Si7 1.864, H15 1.090, H16 1.092, H17 1.091
C9: Si7 1.866, H18 1.090, H19 1.091, H20 1.091
C10: Si7 1.860, H21 1.092, H22 1.091, H23 1.091

Angles: C1–N2–O3 109°, N2–O3–C4 112°, O3–C4–O5 124°, O3–C4–C6 109°, O5–C4–C6 127°, C4–C6–Si7 110°, C6–Si7–C8 108°, C6–Si7–C9 107°, C6–Si7–C10 108°, C8–Si7–C9 111°, C8–Si7–C10 111°, C9–Si7–C10 111°